**Enthalpies of isomers of C10H10BrCl, calculated (gas phase, 298.15 K, from a machine-learned potential, ±0.5 kcal/mol)**

| isomer | relative enthalpy (kcal/mol) |
| --- | --- |
| Clc1ccc([C@H]2CC[C@@H]2Br)cc1 | 2.4 |
| C=C[C@H](Br)Cc1ccc(Cl)cc1 | 0.0 |